**Calculated reaction energies (gas phase, 298.15 K, ±0.6 kcal/mol)**

| reaction | ΔH (kcal/mol) |
| --- | --- |
| Sc1ccccc1S + chlorine (ClCl) = Sc1ccc(Cl)cc1S + hydrogen chloride (Cl) | -28.8 |
| Sc1ccccc1S + nitric acid (O[N+](=O)[O-]) = O=[N+]([O-])c1ccc(S)c(S)c1 + water (O) | -29.6 |